Reaction enthalpies from bond strengths, computed (gas phase, 298.15 K, bond dissociation enthalpies in kcal/mol, from a machine-learned potential, ±0.6 kcal/mol):

O=P(O)(O)OC=Cc1ccncc1 + chlorine (ClCl) → hydrogen chloride (Cl) + O=P(O)(O)OC=Cc1ccnc(Cl)c1: ΔH -30.6 kcal/mol
  broken: H-C in O=P(O)(O)OC=Cc1ccncc1 107.4, Cl-Cl in chlorine (ClCl) 57.8
  formed: H-Cl in hydrogen chloride (Cl) 103.0, C-Cl in O=P(O)(O)OC=Cc1ccnc(Cl)c1 92.8